Bond dissociation enthalpies of SC1CCCCCN1, calculated (isolated molecules, 298.15 K, machine-learned potential, ±0.02 eV)

{"bond": "C-S", "radicals_formed": "sulfanyl radical, [SH] + [CH]1CCCCCN1", "bond_dissociation_enthalpy_ev": 2.880}
{"bond": "S-H", "radicals_formed": "[S]C1CCCCCN1 + hydrogen atom, [H]", "bond_dissociation_enthalpy_ev": 3.719}
{"bond": "C-H", "radicals_formed": "S[C]1CCCCCN1 + hydrogen atom, [H]", "bond_dissociation_enthalpy_ev": 3.725}
{"bond": "C-H", "radicals_formed": "SC1[CH]CCCCN1 + hydrogen atom, [H]", "bond_dissociation_enthalpy_ev": 4.107}
{"bond": "C-H", "radicals_formed": "SC1C[CH]CCCN1 + hydrogen atom, [H]", "bond_dissociation_enthalpy_ev": 4.147}
{"bond": "C-H", "radicals_formed": "SC1CC[CH]CCN1 + hydrogen atom, [H]", "bond_dissociation_enthalpy_ev": 4.186}
{"bond": "C-H", "radicals_formed": "SC1CCC[CH]CN1 + hydrogen atom, [H]", "bond_dissociation_enthalpy_ev": 4.199}
{"bond": "C-H", "radicals_formed": "SC1CCCC[CH]N1 + hydrogen atom, [H]", "bond_dissociation_enthalpy_ev": 3.969}
{"bond": "N-H", "radicals_formed": "SC1CCCCC[N]1 + hydrogen atom, [H]", "bond_dissociation_enthalpy_ev": 4.127}